Reaction enthalpies from bond strengths, calculated (isolated molecules, 298.15 K, bond dissociation enthalpies in kcal/mol, ±0.5 kcal/mol)

O=[N+]([O-])CCCCS + [H][H] → CS + CCC[N+](=O)[O-]
Broken: C-C in O=[N+]([O-])CCCCS 84.0, H-H in [H][H] 104.1
Formed: C-H in CS 94.8, C-H in CCC[N+](=O)[O-] 102.1
ΔH = 188.1 - 196.9 = -8.8 kcal/mol

OCc1cc2cccc(F)c2[nH]1 + [H][H] → Fc1cccc2cc[nH]c12 + CO
Broken: C-C in OCc1cc2cccc(F)c2[nH]1 107.9, H-H in [H][H] 104.1
Formed: C-H in Fc1cccc2cc[nH]c12 119.4, C-H in CO 96.0
ΔH = 212.0 - 215.4 = -3.4 kcal/mol